Calculated bond lengths and angles of C=CCC[C@H](O)[C@@H](O)C(F)(F)F (gas phase, atoms numbered as in the SMILES, hydrogens last)

| bond | length (Å) |
| --- | --- |
| C1=C2 | 1.333 |
| C2-C3 | 1.502 |
| C3-C4 | 1.522 |
| C4-C5 | 1.519 |
| C5-O6 | 1.427 |
| C5-C7 | 1.534 |
| C7-O8 | 1.398 |
| C7-C9 | 1.522 |
| C9-F10 | 1.341 |
| C9-F11 | 1.327 |
| C9-F12 | 1.346 |

| angle | value (degrees) |
| --- | --- |
| C1-C2-C3 | 126.9 |
| C2-C3-C4 | 115.8 |
| C3-C4-C5 | 113.0 |
| C4-C5-O6 | 106.8 |
| C4-C5-C7 | 110.9 |
| O6-C5-C7 | 109.0 |
| C5-C7-O8 | 111.2 |
| C5-C7-C9 | 111.5 |
| O8-C7-C9 | 110.1 |
| C7-C9-F10 | 110.4 |
| C7-C9-F11 | 112.1 |
| C7-C9-F12 | 112.0 |
| F10-C9-F11 | 107.7 |
| F10-C9-F12 | 107.0 |